# Geometry (calculated, gas phase, Å, at the energy minimum)

## OB(O)CCc1cccc(S)c1, C8H11BO2S

Rotational constants (GHz): 1.115, 0.517, 0.413

23
C8H11BO2S
H 3.0794 1.5390 -1.5426
H 1.4612 1.4423 -3.4032
C -0.1724 0.5694 1.6552
H -1.6712 0.5879 -0.5974
C 0.2772 0.8496 0.2463
H 2.3319 1.1633 0.7838
S -1.3218 0.9513 -3.4908
H 0.3779 1.2155 2.3405
H -0.1716 -1.0304 3.1028
C 1.6189 1.1153 -0.0293
H 1.1062 -1.1534 1.9157
C 2.0395 1.3272 -1.3365
C 1.1317 1.2748 -2.3869
O -0.4616 -3.1633 0.8578
C 0.0490 -0.9026 2.0372
B -0.8653 -1.9171 1.2497
C -0.2105 1.0089 -2.1218
H -2.4223 0.6906 -2.7792
H 0.4576 -3.3398 1.0551
O -2.1537 -1.5657 0.9743
H -1.2303 0.8113 1.7570
H -2.6189 -2.2732 0.5218
C -0.6310 0.7991 -0.8093

## O[C@@H]([C@@H]1C[C@@H]2CCN[C@H]21)N1CC[C@@H]2CSC[C@@H]21, C13H22N2OS

Rotational constants (GHz): 0.612, 0.330, 0.229

39
C13H22N2OS
C 1.3734 0.8986 2.6286
H -1.5938 1.3584 3.8015
H 0.3649 0.1302 4.3844
N 0.5500 -0.7805 -1.4658
H -0.6758 2.8153 3.4312
C 0.3059 0.4165 1.6955
H 1.3043 -2.1745 -2.8643
S -2.6035 1.6217 -1.7242
C -0.7613 -1.5415 -3.2432
H 1.6608 1.8911 2.2680
H 1.7408 1.0048 0.1211
H 3.3828 0.1703 1.8523
H -2.2811 0.5304 -3.8391
H -3.6744 -0.1254 -2.9726
C 2.3341 -0.0969 1.9320
H 0.8911 -1.9265 0.2755
H 0.1088 -2.8426 -1.7478
C 0.3820 -1.9522 -2.3348
H -1.6462 1.0829 1.5663
C 0.5938 1.0863 3.9135
C 1.3199 -1.0731 -0.2758
C -2.6453 0.2074 -2.8632
H -1.2024 -2.3811 -3.7775
H -2.3321 -1.6289 -1.7773
H 1.0486 1.7406 4.6540
O 2.6037 -1.5211 -0.6629
C -1.7273 -0.8672 -2.2698
N -0.7290 1.4227 1.8266
C -0.7867 -0.2201 -1.2191
C -0.6989 1.7342 3.3048
H -0.4030 -0.8164 -3.9762
H 2.9592 -0.8444 -1.2473
H -0.2564 1.5849 -2.2652
H -0.5453 1.8537 -0.5250
H 2.2403 -1.1177 2.3017
C -0.8584 1.2944 -1.4035
H -1.1443 -0.4710 -0.2150
C 1.4322 0.1088 0.6642
H -0.0312 -0.5722 2.0483

## O[C@@H]([C@@H]1C[C@H]2CCN[C@H]21)N1CC[C@@H]2CSC[C@@H]21, C13H22N2OS

Rotational constants (GHz): 0.748, 0.256, 0.246

39
C13H22N2OS
C 1.4832 0.8965 -1.0096
H 3.2862 0.9057 -2.2268
H 2.9158 -1.3768 -0.4299
H -1.7139 -0.6315 -0.0169
N 1.0294 -0.4014 -0.4970
C -3.3188 1.2349 2.1906
S 0.5236 -3.0573 -2.5748
H 3.0683 -1.3841 -2.8715
C -2.3431 0.0656 2.0633
H -4.3242 0.9126 1.9229
H -3.3420 1.6522 3.1968
H -1.8892 1.8153 -0.6632
H 1.8171 1.0776 -3.1743
H 2.1506 1.4031 -0.3013
C -0.3360 0.5165 1.2989
H -1.9707 2.8028 1.5545
C 1.9736 -1.4055 -0.9927
H 2.0422 0.6796 1.8729
H -0.8957 1.1440 3.3773
C -0.9506 0.2919 2.7001
C -2.8161 2.2299 1.1477
H 1.1183 -1.4697 -4.2692
C 1.4106 -2.8193 -0.9965
O 1.9202 -0.2622 1.7340
H -0.5418 -0.5804 3.2079
C 0.9356 -1.4061 -3.1983
H 2.2181 -3.5460 -0.9353
H -2.8033 -0.8933 2.2865
C 0.7611 -0.4495 0.9155
C 2.2511 0.5793 -2.3088
H 0.0037 1.5433 1.1288
H 0.1021 -0.7290 -3.0170
H 0.6282 1.5504 -1.1822
H 0.4363 -1.4649 1.1478
H 0.7302 -2.9940 -0.1670
N -2.4350 1.3456 0.0472
H -3.5784 2.9369 0.8258
C 2.1735 -0.9441 -2.4328
C -1.7204 0.2314 0.6467